# Conformers (computed, gas phase, atoms numbered as in the SMILES, hydrogens last, ±0.004 eV)

## NC[C@]12CCCN[C@H]1C[C@H](S(=O)(=O)N[C@H]1C[C@H]3C[C@H]3NCN1)OC2

{"conformer": "1", "shape": "H25-N1-C2-C3 85°; N1-C2-C3-C4 -177°; C9-C10-S11-O12 56°; C10-S11-N14-C15 101°; S11-N14-C15-C16 77°; C2 on C3 axial; C24 on C3 equatorial; C9 on C8 axial; C2 on C3 equatorial; C4 on C3 axial; N7 on C8 equatorial; S11 on C10 axial; hydrogen bond N22-H···N1 2.19 Å", "delta_e_ev": 0.000}
{"conformer": "2", "shape": "H25-N1-C2-C3 -71°; N1-C2-C3-C4 166°; C9-C10-S11-O12 -68°; C10-S11-N14-C15 -177°; S11-N14-C15-C16 158°; C2 on C3 axial; C24 on C3 equatorial; C9 on C8 axial; C2 on C3 equatorial; C4 on C3 axial; N7 on C8 equatorial; S11 on C10 axial; hydrogen bond N22-H···O12 2.29 Å", "delta_e_ev": 0.032}
{"conformer": "3", "shape": "H25-N1-C2-C3 -57°; N1-C2-C3-C4 -53°; C9-C10-S11-O12 -170°; C10-S11-N14-C15 94°; S11-N14-C15-C16 82°; C2 on C3 axial; C24 on C3 equatorial; C9 on C8 axial; C2 on C3 equatorial; C4 on C3 axial; N7 on C8 equatorial; S11 on C10 axial", "delta_e_ev": 0.121}
{"conformer": "4", "shape": "H25-N1-C2-C3 155°; N1-C2-C3-C4 -179°; C9-C10-S11-O12 68°; C10-S11-N14-C15 94°; S11-N14-C15-C16 90°", "delta_e_ev": 0.255}

## NC[C@]12CCCN[C@H]1C[C@@H](S(=O)(=O)N[C@H]1C[C@@H]3C[C@H]3NCN1)OC2

{"conformer": "1", "shape": "H25-N1-C2-C3 -166°; N1-C2-C3-C4 -58°; C9-C10-S11-O12 57°; C10-S11-N14-C15 62°; S11-N14-C15-C16 145°; C2 on C3 axial; C24 on C3 equatorial; C9 on C8 axial; C2 on C3 equatorial; C4 on C3 axial; N7 on C8 equatorial; S11 on C10 equatorial; hydrogen bond N22-H···O23 2.15 Å", "delta_e_ev": 0.000}
{"conformer": "2", "shape": "H25-N1-C2-C3 -81°; N1-C2-C3-C4 -54°; C9-C10-S11-O12 -71°; C10-S11-N14-C15 69°; S11-N14-C15-C16 146°", "delta_e_ev": 0.086}
{"conformer": "3", "shape": "H25-N1-C2-C3 58°; N1-C2-C3-C4 177°; C9-C10-S11-O12 -51°; C10-S11-N14-C15 100°; S11-N14-C15-C16 143°; C2 on C3 axial; C24 on C3 equatorial; C9 on C8 axial; C2 on C3 equatorial; C4 on C3 axial; N7 on C8 equatorial; S11 on C10 equatorial; hydrogen bond N22-H···O23 2.10 Å", "delta_e_ev": 0.089}
{"conformer": "4", "shape": "H25-N1-C2-C3 -66°; N1-C2-C3-C4 -59°; C9-C10-S11-O12 -171°; C10-S11-N14-C15 -96°; S11-N14-C15-C16 158°; C2 on C3 equatorial; C24 on C3 axial; C9 on C8 equatorial; C2 on C3 axial; C4 on C3 equatorial; N7 on C8 axial; S11 on C10 axial; hydrogen bond N7-H···O13 2.02 Å", "delta_e_ev": 0.110}
{"conformer": "5", "shape": "H25-N1-C2-C3 160°; N1-C2-C3-C4 -67°; C9-C10-S11-O12 156°; C10-S11-N14-C15 71°; S11-N14-C15-C16 150°; hydrogen bond N7-H···O13 2.00 Å", "delta_e_ev": 0.181}